**Calculated bond dissociation enthalpies (gas phase, 298.15 K, from a machine-learned potential, ±0.02 eV)**

**CC(=O)c1cc(N)n[nH]1**

bond  radicals formed                bond dissociation enthalpy (eV)
C-C   [CH3] + Nc1cc([C]=O)[nH]n1     3.806
N-H   CC(=O)c1cc([NH])n[nH]1 + [H]   3.944
N-H   CC(=O)C1=CC(N)=N[N]1 + [H]     4.077
C-H   [CH2]C(=O)c1cc(N)n[nH]1 + [H]  4.173
C-C   C[C]=O + Nc1c[c][nH]n1         4.627
C-N   CC(=O)c1c[c]n[nH]1 + [NH2]     4.755
C-H   CC(=O)c1[c]c(N)n[nH]1 + [H]    5.232

**C=C(C)N(C#N)C(=O)O**

bond  radicals formed               bond dissociation enthalpy (eV)
C-N   C=C(C)[N]C#N + O=[C]O         3.084
C-H   [CH2]C(=C)N(C#N)C(=O)O + [H]  3.869
C-N   C=[C]C + N#C[N]C(=O)O         4.122
C-N   C=C(C)[N]C(=O)O + [C]#N       4.297
C-C   C=[C]N(C#N)C(=O)O + [CH3]     4.495
C-O   C=C(C)N([C]=O)C#N + [OH]      4.658
O-H   C=C(C)N(C#N)C([O])=O + [H]    4.773
C-H   [CH]=C(C)N(C#N)C(=O)O + [H]   4.906